Calculated positions (nm), relaxed molecules. Atoms in the order of the SMILES, hydrogens last

Positions:
C1 0.1144 -0.2769 0.0701
S2 0.2035 -0.1208 0.0850
C3 0.1715 -0.0454 -0.0751
C4 0.0313 0.0096 -0.0971
O5 -0.0553 -0.0989 -0.1164
O6 0.0381 0.0908 -0.2098
N7 -0.0107 0.0878 0.0184
C8 -0.1303 0.1502 0.0172
C9 -0.1740 0.2165 0.1448
O10 -0.1998 0.1527 -0.0844
H11 0.0079 -0.2605 0.0593
H12 0.1351 -0.3323 0.1613
H13 0.1520 -0.3330 -0.0151
H14 0.1919 -0.1160 -0.1554
H15 0.2413 0.0377 -0.0834
H16 -0.1426 -0.0614 -0.1335
H17 -0.0486 0.1331 -0.2175
H18 0.0355 0.0675 0.1057
H19 -0.2034 0.3187 0.1223
H20 -0.2616 0.1641 0.1826
H21 -0.0963 0.2165 0.2208

Bonds of each atom but hydrogen, with their lengths:
C1: S2 0.1804, H11 0.1083, H12 0.1087, H13 0.1087
S2: C1 0.1804, C3 0.1798
C3: S2 0.1798, C4 0.1522, H14 0.1089, H15 0.1088
C4: C3 0.1522, O5 0.1402, O6 0.1391, N7 0.1457
O5: C4 0.1402, H16 0.0965
O6: C4 0.1391, H17 0.0968
N7: C4 0.1457, C8 0.1349, H18 0.1008
C8: N7 0.1349, C9 0.1503, O10 0.1231
C9: C8 0.1503, H19 0.1087, H20 0.1089, H21 0.1087
O10: C8 0.1231

Double bond: C8=O10

SMILES: CSCC(O)(O)NC(C)=O

Positions:
O1 -0.1456 0.1258 0.2837
C2 -0.1297 0.0086 0.3104
O3 -0.0543 -0.0313 0.4134
C4 -0.1890 -0.1040 0.2308
C5 -0.1188 -0.1186 0.0978
C6 -0.1249 -0.0272 -0.0002
O7 -0.1882 0.0924 0.0108
C8 -0.0623 -0.0454 -0.1346
C9 0.0522 0.0515 -0.1577
C10 0.1394 0.0335 -0.2840
C11 0.2622 0.0722 -0.1987
C12 0.1804 0.0358 -0.0729
H13 -0.0185 0.0486 0.4542
H14 -0.1825 -0.1964 0.2875
H15 -0.2943 -0.0796 0.2154
H16 -0.0631 -0.2091 0.0795
H17 -0.1959 0.1172 0.1043
H18 -0.1392 -0.0301 -0.2109
H19 -0.0261 -0.1479 -0.1438
H20 0.0157 0.1541 -0.1513
H21 0.1434 -0.0715 -0.3131
H22 0.1161 0.0939 -0.3715
H23 0.2814 0.1793 -0.2037
H24 0.3552 0.0187 -0.2163
H25 0.1911 0.0980 0.0157
H26 0.1952 -0.0687 -0.0450

Bonds of each atom but hydrogen, with their lengths:
O1: C2 0.1212
C2: O1 0.1212, O3 0.1337, C4 0.1501
O3: C2 0.1337, H13 0.0966
C4: C2 0.1501, C5 0.1511, H14 0.1086, H15 0.1092
C5: C4 0.1511, C6 0.1341, H16 0.1078
C6: C5 0.1341, O7 0.1358, C8 0.1494
O7: C6 0.1358, H17 0.0970
C8: C6 0.1494, C9 0.1518, H18 0.1094, H19 0.1091
C9: C8 0.1518, C10 0.1545, C12 0.1545, H20 0.1091
C10: C9 0.1545, C11 0.1544, H21 0.1090, H22 0.1088
C11: C10 0.1544, C12 0.1544, H23 0.1089, H24 0.1087
C12: C9 0.1545, C11 0.1544, H25 0.1088, H26 0.1092

Double bonds: O1=C2, C5=C6

SMILES: O=C(O)C/C=C(\O)CC1CCC1

Positions:
C1 -0.1316 -0.1577 -0.4122
C2 -0.0135 -0.1373 -0.3967
C3 0.1258 -0.1121 -0.3806
C4 0.1862 -0.1023 -0.2611
C5 0.1189 -0.1160 -0.1316
C6 0.1965 -0.1683 -0.0128
C7 0.1587 -0.0238 -0.0180
C8 0.0529 0.0310 0.0712
C9 -0.0384 0.1246 0.0216
C10 -0.1364 0.1781 0.1036
C11 -0.1443 0.1381 0.2369
C12 -0.2515 0.1974 0.3231
F13 -0.2465 0.1527 0.4489
F14 -0.2423 0.3311 0.3283
F15 -0.3739 0.1695 0.2759
C16 -0.0546 0.0453 0.2877
C17 0.0437 -0.0078 0.2045
H18 -0.2353 -0.1758 -0.4258
H19 0.1840 -0.1003 -0.4710
H20 0.2926 -0.0819 -0.2590
H21 0.0141 -0.1424 -0.1357
H22 0.1427 -0.2321 0.0558
H23 0.3000 -0.1946 -0.0286
H24 0.2386 0.0454 -0.0419
H25 -0.0326 0.1544 -0.0822
H26 -0.2069 0.2502 0.0646
H27 -0.0610 0.0148 0.3910
H28 0.1139 -0.0798 0.2440

Bonds of each atom but hydrogen, with their lengths:
C1: C2 0.1208, H18 0.1061
C2: C1 0.1208, C3 0.1425
C3: C2 0.1425, C4 0.1343, H19 0.1082
C4: C3 0.1343, C5 0.1466, H20 0.1084
C5: C4 0.1466, C6 0.1512, C7 0.1516, H21 0.1082
C6: C5 0.1512, C7 0.1495, H22 0.1080, H23 0.1080
C7: C5 0.1516, C6 0.1495, C8 0.1488, H24 0.1084
C8: C7 0.1488, C9 0.1398, C17 0.1391
C9: C8 0.1398, C10 0.1385, H25 0.1081
C10: C9 0.1385, C11 0.1394, H26 0.1081
C11: C10 0.1394, C12 0.1498, C16 0.1387
C12: C11 0.1498, F13 0.1336, F14 0.1341, F15 0.1341
F13: C12 0.1336
F14: C12 0.1341
F15: C12 0.1341
C16: C11 0.1387, C17 0.1393, H27 0.1079
C17: C8 0.1391, C16 0.1393, H28 0.1080

Double bond: C3=C4
Triple bond: C1#C2
Aromatic bonds: C8:C9, C8:C17, C9:C10, C10:C11, C11:C16, C16:C17

SMILES: C#C/C=C\[C@H]1C[C@@H]1c1ccc(C(F)(F)F)cc1

Positions:
C1 0.2526 0.1172 -0.3846
C2 0.1192 0.0824 -0.3257
O3 0.0128 0.1246 -0.3628
O4 0.1324 -0.0046 -0.2235
C5 0.0085 -0.0450 -0.1642
C6 0.0278 -0.1311 -0.0427
C7 -0.0370 -0.0450 0.0383
C8 -0.0771 -0.0461 0.1782
C9 -0.0490 -0.1539 0.2625
C10 -0.0895 -0.1478 0.3949
N11 -0.1550 -0.0441 0.4484
C12 -0.1816 0.0584 0.3672
C13 -0.1451 0.0623 0.2332
C14 -0.0592 0.0586 -0.0704
H15 0.2976 0.0279 -0.4273
H16 0.3192 0.1537 -0.3067
H17 0.2393 0.1926 -0.4614
H18 -0.0569 -0.0843 -0.2418
H19 0.0732 -0.2281 -0.0291
H20 0.0036 -0.2409 0.2256
H21 -0.0687 -0.2302 0.4619
H22 -0.2346 0.1416 0.4116
H23 -0.1691 0.1485 0.1725
H24 -0.0010 0.1500 -0.0597
H25 -0.1624 0.0833 -0.0948

Bonds of each atom but hydrogen, with their lengths:
C1: C2 0.1499, H15 0.1087, H16 0.1088, H17 0.1084
C2: C1 0.1499, O3 0.1203, O4 0.1349
O3: C2 0.1203
O4: C2 0.1349, C5 0.1432
C5: O4 0.1432, C6 0.1502, C14 0.1553, H18 0.1088
C6: C5 0.1502, C7 0.1348, H19 0.1080
C7: C6 0.1348, C8 0.1455, C14 0.1518
C8: C7 0.1455, C9 0.1397, C13 0.1393
C9: C8 0.1397, C10 0.1386, H20 0.1082
C10: C9 0.1386, N11 0.1338, H21 0.1082
N11: C10 0.1338, C12 0.1334
C12: N11 0.1334, C13 0.1389, H22 0.1082
C13: C8 0.1393, C12 0.1389, H23 0.1081
C14: C5 0.1553, C7 0.1518, H24 0.1089, H25 0.1089

Double bonds: C2=O3, C6=C7
Aromatic bonds: C8:C9, C8:C13, C9:C10, C10:N11, N11:C12, C12:C13

SMILES: CC(=O)O[C@H]1C=C(c2ccncc2)C1

Positions:
N1 -0.3025 0.0425 -0.0547
C2 -0.1957 0.0042 -0.0775
C3 -0.0568 -0.0401 -0.1045
N4 0.0234 0.0589 -0.1728
S5 -0.0752 -0.1868 -0.2127
C6 0.0105 -0.0769 0.0285
C7 0.0062 0.0348 0.1289
C8 0.1215 0.0655 0.2131
O9 0.0896 0.1484 0.1011
H10 0.0470 0.1352 -0.1103
H11 -0.0245 0.0947 -0.2542
H12 0.0561 -0.1938 -0.2375
H13 -0.0394 -0.1643 0.0701
H14 0.1138 -0.1030 0.0056
H15 -0.0922 0.0621 0.1655
H16 0.1063 0.1119 0.3096
H17 0.2118 0.0068 0.2018

Bonds of each atom but hydrogen, with their lengths:
N1: C2 0.1157
C2: N1 0.1157, C3 0.1483
C3: C2 0.1483, N4 0.1446, S5 0.1832, C6 0.1535
N4: C3 0.1446, H10 0.1014, H11 0.1010
S5: C3 0.1832, H12 0.1338
C6: C3 0.1535, C7 0.1503, H13 0.1089, H14 0.1090
C7: C6 0.1503, C8 0.1460, O9 0.1436, H15 0.1085
C8: C7 0.1460, O9 0.1429, H16 0.1081, H17 0.1083
O9: C7 0.1436, C8 0.1429

Triple bond: N1#C2

SMILES: N#C[C@](N)(S)C[C@H]1CO1

Positions:
O1 -0.1596 0.2459 -0.0459
B2 -0.1630 0.1110 -0.0400
O3 -0.2776 0.0414 -0.0602
C4 -0.0307 0.0292 -0.0084
N5 -0.0468 -0.1040 -0.0052
C6 0.0614 -0.1775 0.0217
C7 0.1852 -0.1209 0.0453
C8 0.1901 0.0180 0.0390
Cl9 0.3403 0.0981 0.0666
N10 0.0855 0.0936 0.0129
H11 -0.2460 0.2829 -0.0652
H12 -0.2593 -0.0529 -0.0518
H13 0.0480 -0.2848 0.0242
H14 0.2728 -0.1799 0.0671

Bonds of each atom but hydrogen, with their lengths:
O1: B2 0.1351, H11 0.0960
B2: O1 0.1351, O3 0.1356, C4 0.1587
O3: B2 0.1356, H12 0.0964
C4: B2 0.1587, N5 0.1342, N10 0.1345
N5: C4 0.1342, C6 0.1335
C6: N5 0.1335, C7 0.1382, H13 0.1082
C7: C6 0.1382, C8 0.1391, H14 0.1078
C8: C7 0.1391, Cl9 0.1724, N10 0.1317
Cl9: C8 0.1724
N10: C4 0.1345, C8 0.1317

Aromatic bonds: C4:N5, C4:N10, N5:C6, C6:C7, C7:C8, C8:N10

SMILES: OB(O)c1nccc(Cl)n1

Positions:
C1 -0.2422 -0.1765 0.2156
S2 -0.3380 -0.0559 0.1220
C3 -0.2097 -0.0010 0.0076
C4 -0.1150 0.1005 0.0699
C5 -0.1757 0.2381 0.0828
O6 0.0006 0.1148 -0.0166
C7 0.0947 0.0202 -0.0040
O8 0.0883 -0.0722 0.0734
C9 0.2108 0.0463 -0.0966
C10 0.2858 -0.0797 -0.1271
C11 0.3534 -0.0971 -0.2553
O12 0.2283 -0.1614 -0.2292
H13 -0.3084 -0.2172 0.2915
H14 -0.2084 -0.2567 0.1503
H15 -0.1564 -0.1305 0.2639
H16 -0.1544 -0.0885 -0.0263
H17 -0.2602 0.0433 -0.0783
H18 -0.0799 0.0636 0.1661
H19 -0.1061 0.3066 0.1305
H20 -0.2662 0.2320 0.1429
H21 -0.2013 0.2771 -0.0157
H22 0.1746 0.0926 -0.1882
H23 0.2764 0.1182 -0.0468
H24 0.3214 -0.1354 -0.0414
H25 0.4383 -0.1637 -0.2624
H26 0.3492 -0.0174 -0.3285

Bonds of each atom but hydrogen, with their lengths:
C1: S2 0.1802, H13 0.1086, H14 0.1088, H15 0.1087
S2: C1 0.1802, C3 0.1805
C3: S2 0.1805, C4 0.1522, H16 0.1089, H17 0.1090
C4: C3 0.1522, C5 0.1509, O6 0.1451, H18 0.1088
C5: C4 0.1509, H19 0.1087, H20 0.1088, H21 0.1090
O6: C4 0.1451, C7 0.1340
C7: O6 0.1340, O8 0.1207, C9 0.1508
O8: C7 0.1207
C9: C7 0.1508, C10 0.1498, H22 0.1088, H23 0.1093
C10: C9 0.1498, C11 0.1460, O12 0.1428, H24 0.1082
C11: C10 0.1460, O12 0.1431, H25 0.1081, H26 0.1083
O12: C10 0.1428, C11 0.1431

Double bond: C7=O8

SMILES: CSC[C@H](C)OC(=O)C[C@@H]1CO1

Positions:
C1 -0.1232 0.3680 0.0225
C2 -0.0503 0.2696 0.0744
C3 -0.0516 0.1286 0.0224
N4 -0.0981 0.0401 0.1273
C5 -0.1393 -0.0885 0.0948
C6 -0.1170 -0.1528 -0.0206
C7 -0.1591 -0.2933 -0.0396
C8 -0.0952 -0.4046 0.0318
O9 -0.2243 -0.3565 0.0704
C10 0.0879 0.0916 -0.0246
C11 0.1314 0.1302 -0.1509
C12 0.2609 0.0991 -0.1903
N13 0.3481 0.0336 -0.1133
C14 0.3053 -0.0028 0.0078
C15 0.1777 0.0233 0.0564
H16 -0.1186 0.4683 0.0623
H17 -0.1890 0.3506 -0.0617
H18 0.0158 0.2880 0.1584
H19 -0.1185 0.1240 -0.0646
H20 -0.1584 0.0858 0.1937
H21 -0.1913 -0.1402 0.1743
H22 -0.0654 -0.1060 -0.1033
H23 -0.2040 -0.3166 -0.1356
H24 -0.0947 -0.5039 -0.0112
H25 -0.0155 -0.3812 0.1015
H26 0.0656 0.1838 -0.2182
H27 0.2963 0.1279 -0.2884
H28 0.3768 -0.0561 0.0692
H29 0.1479 -0.0101 0.1547

Bonds of each atom but hydrogen, with their lengths:
C1: C2 0.1330, H16 0.1080, H17 0.1083
C2: C1 0.1330, C3 0.1503, H18 0.1085
C3: C2 0.1503, N4 0.1449, C10 0.1518, H19 0.1098
N4: C3 0.1449, C5 0.1389, H20 0.1007
C5: N4 0.1389, C6 0.1340, H21 0.1082
C6: C5 0.1340, C7 0.1479, H22 0.1081
C7: C6 0.1479, C8 0.1469, O9 0.1426, H23 0.1085
C8: C7 0.1469, O9 0.1431, H24 0.1082, H25 0.1084
O9: C7 0.1426, C8 0.1431
C10: C3 0.1518, C11 0.1390, C15 0.1389
C11: C10 0.1390, C12 0.1389, H26 0.1083
C12: C11 0.1389, N13 0.1335, H27 0.1082
N13: C12 0.1335, C14 0.1335
C14: N13 0.1335, C15 0.1390, H28 0.1083
C15: C10 0.1389, C14 0.1390, H29 0.1080

Double bonds: C1=C2, C5=C6
Aromatic bonds: C10:C11, C10:C15, C11:C12, C12:N13, N13:C14, C14:C15

SMILES: C=C[C@H](N/C=C/[C@H]1CO1)c1ccncc1